Reaction enthalpies from bond strengths, computed (isolated molecules, 298.15 K, bond dissociation enthalpies in kJ/mol, from a machine-learned potential, ±2 kJ/mol)

CC(=O)CNCOC(C)=O + N (ammonia) → CC(N)=O (acetamide) + CC(=O)CNCO
Broken: C-O in CC(=O)CNCOC(C)=O 415, N-H in N (ammonia) 449
Formed: C-N in CC(N)=O (acetamide) 410, O-H in CC(=O)CNCO 442
ΔH = 864 - 852 = 12 kJ/mol